**Reaction energies (calculated, gas phase, 298.15 K, machine-learned potential, ±0.03 eV)**

reaction	ΔH (eV)
C[Si](C)(C)COC1CCNCC1N + ClCl (chlorine) ⇌ C[Si](C)(C)C(Cl)OC1CCNCC1N + Cl (hydrogen chloride)	-1.488
c1coc(C2NC2c2ccco2)c1 + ClCl (chlorine) ⇌ ClC1(c2ccco2)NC1c1ccco1 + Cl (hydrogen chloride)	-1.217
C#CC1NC1C(=C)C + C=CC=C (1,3-butadiene) ⇌ C#CC1NC1C1(C)CC=CCC1	-1.650
Fc1cc2ccc(C(F)(F)F)cc2o1 + O[N+](=O)[O-] (nitric acid) ⇌ O=[N+]([O-])c1c(F)oc2cc(C(F)(F)F)ccc12 + O (water)	-0.997
O=Cc1cnc(-c2ccccc2)cn1 + [H][H] (hydrogen) ⇌ OCc1cnc(-c2ccccc2)cn1	-0.763